Calculated positions (bohr), relaxed molecules. Atoms in the order of the SMILES, hydrogens last

# O=C(O)N(S)c1ccc([N+](=O)[O-])cc1

atom x y z
O1 -2.072 4.572 2.649
C2 -2.812 4.568 0.497
O3 -4.423 6.287 -0.442
N4 -2.097 2.804 -1.298
S5 -3.033 3.004 -4.363
C6 -0.494 0.765 -0.553
C7 -1.043 -0.635 1.608
C8 0.497 -2.640 2.290
C9 2.558 -3.220 0.780
N10 4.180 -5.354 1.488
O11 3.659 -6.501 3.423
O12 5.956 -5.851 0.095
C13 3.132 -1.858 -1.380
C14 1.589 0.155 -2.040
H15 -4.749 7.428 0.941
H16 -5.066 1.493 -4.200
H17 -2.651 -0.143 2.759
H18 0.117 -3.754 3.953
H19 4.759 -2.365 -2.497
H20 1.993 1.247 -3.715

# F[C@H](CC1CCC1)OC(F)(F)F

atom x y z
F1 -3.051 2.444 -4.275
C2 -1.212 1.586 -2.672
C3 -2.353 0.852 -0.178
C4 -0.417 -0.295 1.588
C5 -1.350 -1.610 4.021
C6 0.762 -3.589 3.646
C7 0.858 -2.817 0.836
O8 0.511 3.579 -2.250
C9 2.484 3.707 -3.855
F10 4.009 1.704 -3.625
F11 1.775 3.806 -6.263
F12 3.792 5.756 -3.310
H13 -0.256 0.021 -3.610
H14 -3.223 2.531 0.645
H15 -3.849 -0.513 -0.568
H16 1.026 1.099 2.058
H17 -3.209 -2.448 3.721
H18 -1.373 -0.518 5.760
H19 0.337 -5.549 4.091
H20 2.482 -3.034 4.627
H21 -0.432 -3.972 -0.287
H22 2.687 -2.741 -0.099

# O=c1ccoc(CCl)c1

atom x y z
O1 -3.758 -2.209 3.650
C2 -2.011 -1.722 2.220
C3 0.162 -3.383 1.836
C4 2.013 -2.735 0.234
O5 2.039 -0.568 -1.129
C6 0.083 1.056 -0.824
C7 0.380 3.360 -2.400
Cl8 2.896 5.288 -1.242
C9 -1.878 0.598 0.725
H10 0.271 -5.141 2.860
H11 3.669 -3.858 -0.148
H12 -1.335 4.479 -2.348
H13 0.851 2.866 -4.335
H14 -3.381 1.967 0.898

# CC/C=C/Cl

atom x y z
C1 3.056 0.083 -0.678
C2 0.576 -1.348 -0.318
C3 -1.301 0.159 1.167
C4 -3.510 0.894 0.235
Cl5 -5.648 2.677 1.942
H6 2.747 1.817 -1.742
H7 4.430 -1.063 -1.690
H8 3.873 0.597 1.141
H9 -0.229 -1.839 -2.151
H10 0.950 -3.121 0.668
H11 -0.794 0.703 3.076
H12 -4.150 0.440 -1.648

# CN(C)c1cccc(CCCl)c1

atom x y z
C1 1.472 -1.901 -5.941
N2 0.160 -2.308 -3.572
C3 0.599 -4.734 -2.387
C4 -0.190 -0.231 -2.006
C5 0.022 2.249 -2.933
C6 -0.437 4.299 -1.366
C7 -1.094 3.968 1.153
C8 -1.280 1.526 2.119
C9 -1.851 1.107 4.875
C10 0.585 1.138 6.391
Cl11 -0.015 0.605 9.675
C12 -0.816 -0.537 0.557
H13 1.606 -3.693 -6.932
H14 3.382 -1.143 -5.676
H15 0.420 -0.606 -7.140
H16 -1.021 -5.293 -1.252
H17 0.845 -6.149 -3.853
H18 2.279 -4.739 -1.174
H19 0.532 2.589 -4.876
H20 -0.275 6.185 -2.136
H21 -1.456 5.579 2.358
H22 -2.793 -0.703 5.153
H23 -3.104 2.579 5.583
H24 1.531 2.955 6.245
H25 1.868 -0.340 5.773
H26 -0.967 -2.407 1.362

# O=C/C=C\COO

atom x y z
O1 -2.026 -3.849 0.964
C2 -1.383 -2.767 2.884
C3 -0.324 -0.203 2.938
C4 0.105 1.157 0.843
C5 -0.413 0.323 -1.809
O6 0.159 2.262 -3.565
O7 2.869 2.658 -3.401
H8 -1.581 -3.710 4.730
H9 0.120 0.582 4.772
H10 0.896 3.035 1.014
H11 0.609 -1.408 -2.268
H12 -2.419 -0.048 -2.100
H13 3.390 1.965 -5.003

# Cc1ccc([C@H](Br)CCC(=O)O)cc1

atom x y z
C1 7.281 -4.471 -2.235
C2 4.937 -2.941 -1.764
C3 2.548 -3.923 -2.268
C4 0.386 -2.477 -1.892
C5 0.560 -0.013 -0.992
C6 -1.800 1.473 -0.524
Br7 -1.867 4.452 -2.781
C8 -2.081 2.329 2.206
C9 -4.528 3.709 2.790
C10 -6.826 2.065 2.516
O11 -6.831 -0.164 2.050
O12 -8.970 3.387 2.881
C13 2.949 0.980 -0.478
C14 5.099 -0.467 -0.860
H15 8.100 -4.005 -4.066
H16 6.865 -6.485 -2.225
H17 8.708 -4.097 -0.801
H18 2.373 -5.838 -2.963
H19 -1.456 -3.275 -2.290
H20 -3.441 0.389 -1.103
H21 -1.958 0.626 3.365
H22 -0.486 3.533 2.708
H23 -4.771 5.358 1.578
H24 -4.516 4.411 4.729
H25 -10.345 2.203 2.693
H26 3.128 2.906 0.185
H27 6.938 0.334 -0.455

# C#CC/C=C\[C@H]1C[C@@H]1OC(C)=O

atom x y z
C1 -5.633 -2.819 3.109
C2 -3.668 -3.426 2.126
C3 -1.294 -4.104 0.873
C4 -1.567 -4.107 -1.957
C5 -0.790 -2.304 -3.542
C6 0.398 0.162 -2.935
C7 -1.188 2.534 -3.260
C8 -0.335 1.738 -0.707
O9 1.545 3.335 0.327
C10 3.003 2.305 2.143
C11 4.922 4.171 3.071
O12 2.764 0.171 2.892
H13 -7.358 -2.304 3.992
H14 0.184 -2.804 1.475
H15 -0.738 -5.989 1.498
H16 -2.510 -5.737 -2.762
H17 -1.102 -2.617 -5.545
H18 2.349 0.383 -3.516
H19 -0.285 4.181 -4.058
H20 -3.161 2.281 -3.711
H21 -1.679 1.038 0.658
H22 6.156 4.713 1.520
H23 3.974 5.869 3.737
H24 6.017 3.328 4.581